Spring of single atoms of H, H24, calculated

Start (Å):
H 1.22 0.93 0.19
H 0.42 1.47 0.49
H -0.51 1.39 0.71
H -1.28 0.82 0.84
H -1.57 -0.12 1.05
H -1.17 -1.03 1.29
H -0.33 -1.58 1.54
H 0.73 -1.44 1.77
H 1.28 -0.75 1.91
H 1.52 0.39 2.16
H 1.07 1.13 2.38
H 0.24 1.57 2.59
H -0.77 1.33 2.80
H -1.53 0.58 3.03
H -1.60 -0.42 3.32
H -0.89 -1.19 3.42
H -0.05 -1.58 3.67
H 0.86 -1.27 3.94
H 1.42 -0.42 4.05
H 1.40 0.68 4.20
H 0.85 1.42 4.51
H -0.13 1.52 4.70
H -1.00 1.09 4.89
H -1.52 0.27 5.09

Relaxed: 12 H2
Energy released: 1351 kJ/mol, ±2%